## Calculated electron affinities of radicals (gas phase, 298.15 K, from a machine-learned potential, ±0.5 kcal/mol)

radical,anion,electron affinity (kcal/mol)
N#C[CH]CCCCCl,N#C[CH-]CCCCCl,38.3
[NH]c1cnc(Br)cn1,[NH-]c1cnc(Br)cn1,56.9
[O]c1ccc([N+](=O)[O-])s1,O=[N+]([O-])c1ccc([O-])s1,74.2